Calculated positions (Å), relaxed molecules. Atoms in the order of the SMILES, hydrogens last

**C#CC/C=C/N(C)CC#N**

Double bond: C4=C5
Triple bonds: C1#C2, C9#N10

Angles: C1–C2–C3 180°, C2–C3–C4 115°, C3–C4–C5 123°, C4–C5–N6 126°, C5–N6–C7 117°, C5–N6–C8 114°, C7–N6–C8 114°, N6–C8–C9 113°, C8–C9–N10 177°

Positions:
C1 1.24 3.01 1.84
C2 1.73 2.08 1.25
C3 2.32 0.95 0.53
C4 1.33 0.08 -0.19
C5 0.01 0.33 -0.22
N6 -0.95 -0.39 -0.93
C7 -0.51 -1.62 -1.56
C8 -2.22 -0.50 -0.27
C9 -2.21 -1.45 0.86
N10 -2.15 -2.23 1.72
H11 0.81 3.83 2.36
H12 3.06 1.33 -0.18
H13 2.88 0.34 1.25
H14 1.74 -0.78 -0.70
H15 -0.38 1.18 0.32
H16 -0.14 -2.35 -0.84
H17 -1.34 -2.06 -2.11
H18 0.29 -1.40 -2.27
H19 -2.52 0.48 0.11
H20 -2.98 -0.82 -0.98

**C[C@@H]1C=C1[N+](=O)[O-]**

Double bonds: C3=C4, N5=O6

Angles: C1–C2–C3 121°, C1–C2–C4 122°, C3–C2–C4 51°, C2–C3–C4 62°, C2–C4–C3 67°, C2–C4–N5 147°, C3–C4–N5 146°, C4–N5–O6 118°, C4–N5–O7 116°, O6–N5–O7 126°

Positions:
C1 -1.44 -0.62 0.65
C2 -0.04 -0.09 0.81
C3 0.33 1.33 0.33
C4 0.78 0.32 -0.35
N5 1.50 -0.09 -1.51
O6 2.05 0.78 -2.17
O7 1.51 -1.29 -1.75
H8 -1.43 -1.70 0.53
H9 -1.92 -0.18 -0.23
H10 -2.05 -0.39 1.53
H11 0.49 -0.46 1.68
H12 0.22 2.38 0.48

**CN(C)C(=S)COC(F)(F)F**

Double bond: C4=S5

Angles: C1–N2–C3 116°, C1–N2–C4 125°, C3–N2–C4 120°, N2–C4–S5 124°, N2–C4–C6 117°, S5–C4–C6 119°, C4–C6–O7 108°, C6–O7–C8 115°, O7–C8–F9 112°, O7–C8–F10 113°, O7–C8–F11 108°, F9–C8–F10 107°, F9–C8–F11 108°, F10–C8–F11 109°

Positions:
C1 0.24 0.47 1.48
N2 -0.97 0.47 0.66
C3 -2.06 1.29 1.15
C4 -1.14 -0.26 -0.44
S5 -2.57 -0.38 -1.26
C6 0.06 -1.02 -0.96
O7 1.13 -0.08 -1.18
C8 2.31 -0.64 -1.48
F9 2.79 -1.38 -0.47
F10 2.25 -1.44 -2.55
F11 3.18 0.33 -1.72
H12 0.88 -0.36 1.24
H13 -0.05 0.39 2.53
H14 0.80 1.40 1.34
H15 -2.51 1.83 0.32
H16 -1.67 1.99 1.88
H17 -2.84 0.67 1.60
H18 0.38 -1.78 -0.24
H19 -0.21 -1.49 -1.90

**C(=CCc1ccccc1)=COc1ccccc1**

Double bonds: C1=C2, C1=C10
Aromatic bonds: C4:C5, C4:C9, C5:C6, C6:C7, C7:C8, C8:C9, C12:C13, C12:C17, C13:C14, C14:C15, C15:C16, C16:C17

Angles: C2–C1–C10 180°, C1–C2–C3 124°, C2–C3–C4 112°, C3–C4–C5 120°, C3–C4–C9 120°, C5–C4–C9 119°, C4–C5–C6 120°, C5–C6–C7 120°, C6–C7–C8 120°, C7–C8–C9 120°, C4–C9–C8 121°, C1–C10–O11 126°, C10–O11–C12 116°, O11–C12–C13 118°, O11–C12–C17 121°, C13–C12–C17 121°, C12–C13–C14 119°, C13–C14–C15 121°, C14–C15–C16 119°, C15–C16–C17 121°, C12–C17–C16 119°

Positions:
C1 -1.67 -1.91 0.79
C2 -0.98 -2.12 -0.30
C3 -1.25 -1.45 -1.62
C4 -0.09 -0.57 -2.05
C5 0.46 -0.70 -3.32
C6 1.51 0.12 -3.72
C7 2.02 1.08 -2.85
C8 1.48 1.21 -1.57
C9 0.43 0.39 -1.18
C10 -2.36 -1.69 1.88
O11 -2.12 -0.69 2.80
C12 -1.01 0.10 2.57
C13 -1.21 1.45 2.29
C14 -0.11 2.28 2.13
C15 1.18 1.77 2.23
C16 1.36 0.42 2.50
C17 0.27 -0.42 2.68
H18 -0.12 -2.79 -0.27
H19 -1.43 -2.20 -2.39
H20 -2.16 -0.85 -1.53
H21 0.07 -1.44 -4.00
H22 1.93 0.02 -4.71
H23 2.84 1.72 -3.16
H24 1.87 1.94 -0.89
H25 0.01 0.49 -0.18
H26 -3.21 -2.28 2.17
H27 -2.22 1.82 2.22
H28 -0.26 3.33 1.91
H29 2.03 2.42 2.10
H30 2.36 0.01 2.58
H31 0.40 -1.47 2.90

**CO/C=C/C=C/N(C)C**

Double bonds: C3=C4, C5=C6

Angles: C1–O2–C3 116°, O2–C3–C4 128°, C3–C4–C5 122°, C4–C5–C6 123°, C5–C6–N7 128°, C6–N7–C8 116°, C6–N7–C9 115°, C8–N7–C9 114°

Positions:
C1 -1.82 -3.30 1.87
O2 -0.81 -2.68 2.64
C3 -0.17 -1.64 2.05
C4 -0.38 -1.14 0.82
C5 0.37 -0.01 0.31
C6 0.18 0.49 -0.92
N7 0.90 1.50 -1.55
C8 1.85 2.20 -0.72
C9 0.11 2.37 -2.40
H10 -2.24 -4.09 2.49
H11 -1.41 -3.72 0.95
H12 -2.61 -2.58 1.61
H13 0.58 -1.23 2.71
H14 -1.13 -1.57 0.17
H15 1.12 0.42 0.96
H16 -0.59 0.06 -1.56
H17 2.39 2.92 -1.34
H18 1.37 2.74 0.11
H19 2.57 1.50 -0.31
H20 -0.52 3.06 -1.83
H21 -0.53 1.76 -3.04
H22 0.78 2.95 -3.03

**Nc1ccc([C@@H](O)CC(=O)Cc2ccco2)cc1**

Double bond: C9=O10
Aromatic bonds: C2:C3, C2:C18, C3:C4, C4:C5, C5:C17, C12:C13, C12:O16, C13:C14, C14:C15, C15:O16, C17:C18

Angles: N1–C2–C3 120°, N1–C2–C18 120°, C3–C2–C18 119°, C2–C3–C4 120°, C3–C4–C5 121°, C4–C5–C6 121°, C4–C5–C17 118°, C6–C5–C17 121°, C5–C6–O7 112°, C5–C6–C8 111°, O7–C6–C8 106°, C6–C8–C9 112°, C8–C9–O10 122°, C8–C9–C11 117°, O10–C9–C11 121°, C9–C11–C12 112°, C11–C12–C13 133°, C11–C12–O16 116°, C13–C12–O16 111°, C12–C13–C14 106°, C13–C14–C15 106°, C14–C15–O16 111°, C12–O16–C15 106°, C5–C17–C18 121°, C2–C18–C17 120°

Positions:
N1 -0.29 -0.12 3.91
C2 -0.79 -0.14 2.60
C3 -1.07 -1.35 1.97
C4 -1.47 -1.36 0.64
C5 -1.60 -0.18 -0.09
C6 -1.94 -0.21 -1.56
O7 -2.83 0.84 -1.93
C8 -0.69 -0.01 -2.41
C9 0.28 -1.16 -2.28
O10 -0.10 -2.31 -2.22
C11 1.76 -0.81 -2.23
C12 2.10 0.02 -1.04
C13 2.61 1.26 -0.89
C14 2.71 1.48 0.53
C15 2.26 0.35 1.11
O16 1.88 -0.56 0.17
C17 -1.33 1.03 0.56
C18 -0.94 1.05 1.89
H19 -0.55 -0.92 4.46
H20 -0.49 0.73 4.41
H21 -0.96 -2.28 2.51
H22 -1.67 -2.31 0.15
H23 -2.37 -1.18 -1.80
H24 -3.59 0.79 -1.35
H25 -0.22 0.94 -2.15
H26 -0.99 0.04 -3.46
H27 2.01 -0.24 -3.12
H28 2.32 -1.74 -2.24
H29 2.88 1.94 -1.68
H30 3.08 2.36 1.03
H31 2.12 0.05 2.14
H32 -1.42 1.96 0.01
H33 -0.71 2.00 2.37

**N=C(O)CCc1ccccc1**

Double bond: N1=C2
Aromatic bonds: C6:C7, C6:C11, C7:C8, C8:C9, C9:C10, C10:C11

Angles: N1–C2–O3 119°, N1–C2–C4 129°, O3–C2–C4 112°, C2–C4–C5 112°, C4–C5–C6 112°, C5–C6–C7 121°, C5–C6–C11 120°, C7–C6–C11 119°, C6–C7–C8 120°, C7–C8–C9 120°, C8–C9–C10 119°, C9–C10–C11 120°, C6–C11–C10 121°

Positions:
N1 0.99 -0.12 -2.65
C2 0.68 0.93 -2.00
O3 1.65 1.82 -1.70
C4 -0.65 1.37 -1.49
C5 -0.67 1.52 0.04
C6 -0.38 0.22 0.74
C7 0.91 -0.10 1.14
C8 1.18 -1.33 1.73
C9 0.16 -2.26 1.92
C10 -1.14 -1.94 1.53
C11 -1.40 -0.71 0.94
H12 0.17 -0.70 -2.79
H13 2.47 1.46 -2.07
H14 -0.89 2.33 -1.95
H15 -1.41 0.65 -1.80
H16 -1.65 1.89 0.34
H17 0.07 2.27 0.33
H18 1.71 0.61 0.99
H19 2.19 -1.57 2.04
H20 0.37 -3.21 2.38
H21 -1.94 -2.65 1.68
H22 -2.41 -0.47 0.64

**C=C[C@@H](O)O/C=C/[C@@H]1CO1**

Double bonds: C1=C2, C6=C7

Angles: C1–C2–C3 123°, C2–C3–O4 113°, C2–C3–O5 105°, O4–C3–O5 113°, C3–O5–C6 116°, O5–C6–C7 128°, C6–C7–C8 121°, C7–C8–C9 122°, C7–C8–O10 117°, C9–C8–O10 59°, C8–C9–O10 59°, C8–O10–C9 62°

Positions:
C1 -3.57 1.01 -1.37
C2 -2.49 0.24 -1.42
C3 -1.30 0.43 -0.51
O4 -1.58 1.20 0.61
O5 -0.87 -0.88 -0.18
C6 0.37 -0.99 0.37
C7 1.18 -0.01 0.78
C8 2.53 -0.31 1.31
C9 3.63 -0.72 0.43
O10 2.95 -1.67 1.26
H11 -3.66 1.82 -0.66
H12 -4.40 0.84 -2.05
H13 -2.39 -0.56 -2.14
H14 -0.49 0.94 -1.03
H15 -2.33 0.80 1.06
H16 0.67 -2.03 0.44
H17 0.86 1.02 0.79
H18 2.80 0.20 2.23
H19 4.65 -0.51 0.72
H20 3.43 -0.82 -0.63